**Conformers (calculated, gas phase, atoms numbered as in the SMILES, hydrogens last, ±0.4 kJ/mol)**

FCOC(=S)CC1CCC1

conformer  shape                                                                 ΔE (kJ/mol)
1          F1-C2-O3-C4 81°; C2-O3-C4-S5 3°; O3-C4-C6-C7 74°; C4-C6-C7-C8 169°    0.0
2          F1-C2-O3-C4 81°; C2-O3-C4-S5 4°; O3-C4-C6-C7 84°; C4-C6-C7-C8 -175°   0.8
3          F1-C2-O3-C4 81°; C2-O3-C4-S5 1°; O3-C4-C6-C7 -76°; C4-C6-C7-C8 -173°  0.9
4          F1-C2-O3-C4 82°; C2-O3-C4-S5 1°; O3-C4-C6-C7 -85°; C4-C6-C7-C8 173°   1.8
5          F1-C2-O3-C4 82°; C2-O3-C4-S5 4°; O3-C4-C6-C7 74°; C4-C6-C7-C8 171°    3.2

c1cc2c(c(O[C@@H]3CSC[C@@H]4NCCCC[C@@H]43)c1)CC2

conformer  shape                                                                                             ΔE (kJ/mol)
1          C4-C5-O6-C7 20°; C5-O6-C7-C8 -167°; O6 on C7 equatorial; N12 on C11 equatorial; C16 on C17 axial  0.0
2          C4-C5-O6-C7 18°; C5-O6-C7-C8 -164°                                                                5.0
3          C4-C5-O6-C7 17°; C5-O6-C7-C8 -165°                                                                5.9
4          C4-C5-O6-C7 173°; C5-O6-C7-C8 -73°; O6 on C7 equatorial; N12 on C11 equatorial; C16 on C17 axial  6.4
5          C4-C5-O6-C7 -177°; C5-O6-C7-C8 -163°                                                              9.1

c1cc2c(c(O[C@@H]3CSC[C@H]4NCCCC[C@H]43)c1)CC2

conformer  shape                                                                                              ΔE (kJ/mol)
1          C4-C5-O6-C7 -10°; C5-O6-C7-C8 -78°; O6 on C7 equatorial; N12 on C11 axial; C16 on C17 equatorial   0.0
2          C4-C5-O6-C7 177°; C5-O6-C7-C8 -78°; O6 on C7 equatorial; N12 on C11 axial; C16 on C17 equatorial   6.0
3          C4-C5-O6-C7 -180°; C5-O6-C7-C8 -81°; O6 on C7 equatorial; N12 on C11 axial; C16 on C17 equatorial  6.0
4          C4-C5-O6-C7 20°; C5-O6-C7-C8 -167°; O6 on C7 axial; N12 on C11 equatorial; C16 on C17 axial        19.8